Calculated reaction enthalpies from bond strengths (gas phase, 298.15 K, bond dissociation enthalpies in kJ/mol, machine-learned potential, ±2 kJ/mol):

C=NOC(=O)C[N+](=O)[O-] + ammonia, N -> NC(=O)C[N+](=O)[O-] + C=NO: ΔH -26 kJ/mol
  broken: C-O in C=NOC(=O)C[N+](=O)[O-] 302, N-H in ammonia, N 449
  formed: C-N in NC(=O)C[N+](=O)[O-] 426, O-H in C=NO 351